Geometry (calculated, isolated molecules, Å, at the energy minimum):

23
C7H13NO2
H -1.3182 1.0583 2.0433
H -0.3673 2.4854 1.5363
H -3.0398 2.1297 -2.0167
H 0.1787 -2.5446 -0.3855
C -2.7167 3.0592 -1.5543
H 2.8804 -3.6984 0.4949
H 2.3724 -1.3512 1.3471
O -0.4896 3.3593 -0.6878
C -0.8231 1.5504 1.2135
H 1.9547 -0.8053 -0.2839
C -1.5544 2.7983 -0.6453
C 1.5526 -1.2593 0.6315
C 0.2104 0.6366 0.6333
N 0.5307 -0.4269 1.2419
H 0.6714 0.9432 -0.3107
H 2.4964 -3.1758 -1.1423
C 0.9975 -2.6424 0.3299
C 2.0683 -3.5717 -0.2211
H 1.6602 -4.5566 -0.4403
H 0.5691 -3.0520 1.2451
H -3.5506 3.4443 -0.9710
O -1.8539 1.8405 0.2535
H -2.4289 3.7790 -2.3113
SMILES: CCC/N=C/COC(C)=O

23
C7H13NO2
C -0.8529 2.3008 -1.0345
H -0.5558 -1.6619 -0.3755
O -0.1154 2.4315 0.0895
C 1.4358 0.5913 -0.1089
H 1.9587 -2.2029 1.2521
O -1.1564 1.2335 -1.4998
C 1.2024 -1.5316 0.8447
C -1.2199 3.6409 -1.5941
N 1.8794 -0.5933 -0.0411
H -1.8834 3.5085 -2.4406
H -1.6971 4.2448 -0.8262
H -1.2246 -3.9642 0.3528
H 0.6099 1.4491 1.6846
H 0.6924 -2.8183 -0.7804
H 0.7130 -1.0434 1.6950
C 0.1811 -2.3422 0.0569
H 1.9257 1.2808 -0.7949
H -0.3161 4.1594 -1.9084
H -1.0339 -2.9194 1.7567
C 0.2921 1.1909 0.6761
H 0.2246 -4.0813 1.3466
C -0.5027 -3.3861 0.9266
H -0.5569 0.5129 0.7227
SMILES: CCC/N=C\COC(C)=O

23
C6H13NO2S
C 0.2363 -2.5642 -0.4437
H -2.0362 0.9462 1.4042
O 1.5771 3.2678 1.0233
O 0.1177 2.1622 2.7055
H -0.2246 -2.3949 0.5293
H -0.0637 1.9545 -0.7838
H -1.6068 -2.4779 -1.5517
H 0.3750 -3.6366 -0.5674
H -1.0839 2.9333 0.2826
C -0.8513 -0.4911 -1.3854
H -0.1739 -2.1688 -2.5232
C -0.5363 1.9936 0.1930
H 2.4504 0.7335 2.0270
S 0.7481 2.1690 1.4183
N -1.6023 -0.2385 -0.1638
C 1.6836 0.6805 1.2575
H 1.2238 -2.0990 -0.4408
C -0.6333 -1.9872 -1.5501
H 2.1393 0.6489 0.2716
C -1.4473 0.8338 0.4980
H 1.0344 -0.1743 1.4274
H 0.1178 0.0197 -1.4072
H -1.4439 -0.1105 -2.2204
SMILES: CCC/N=C\CS(C)(=O)=O

26
C8H17N
C 1.0474 1.8054 2.2163
H 0.3654 1.8142 3.0681
H -1.4021 1.0421 1.5668
H 2.7034 0.5061 0.4652
H 0.0267 -0.6992 2.7908
H 1.4585 -0.1031 -0.6327
C -0.7432 -1.5854 -3.1686
C 1.6925 0.6768 0.0917
H -0.7333 1.8796 0.1584
H 1.7518 -0.7892 2.4284
C -1.8258 -1.1066 -2.2164
C 0.6957 0.6795 1.2477
H -2.1549 -1.9282 -1.5672
H 2.0627 1.6815 2.5959
H -1.5521 -1.0800 0.2843
H 0.5861 -1.4962 1.3149
N -1.3370 0.0213 -1.4413
H 0.9872 2.7760 1.7221
H -2.6895 -0.7642 -2.7879
C 0.7635 -0.6556 1.9865
C -0.7262 0.9401 0.7122
H 0.1211 -1.9461 -2.6119
C -1.2491 -0.1348 -0.1850
H -0.4162 -0.7695 -3.8102
H 1.6788 1.6326 -0.4335
H -1.1113 -2.3971 -3.7947
SMILES: CC/N=C/CC(C)(C)C

26
C8H17N
H -0.7165 1.6219 0.4716
C 0.5798 -1.5532 0.1004
H -0.7705 -0.3686 1.9272
C -0.6114 -0.9375 -0.5847
C 0.0877 1.4564 -0.2472
H 1.3613 0.6688 2.7387
H 0.3008 2.4073 -0.7375
C -1.5741 0.8589 -2.0036
C 0.0311 -0.9839 2.3417
H -1.8749 0.1296 -2.7573
H 1.2946 -2.0353 -0.5655
H -0.9487 -1.6454 -1.3472
C -0.3087 0.4055 -1.2809
H -1.4094 1.8143 -2.5036
H 1.7595 -0.0255 -1.8151
H 0.2807 0.2741 4.0789
N 0.8818 -1.5988 1.3357
C 0.8875 -0.1496 3.2796
H 0.5777 -0.5334 -3.0280
H 0.9793 1.1528 0.3025
H -0.4332 -1.7961 2.9047
C 0.8192 0.2409 -2.2978
H 1.6713 -0.7632 3.7184
H -1.4399 -0.7982 0.1089
H -2.4005 0.9823 -1.3021
H 0.9755 1.1756 -2.8376
SMILES: CC/N=C\CC(C)(C)C

18
C5H11NO
H -0.4330 3.1798 0.4040
H -1.7647 1.5738 -0.9764
H 1.6555 -1.0326 1.2510
H 1.0262 2.2525 0.0612
C -0.3216 -0.2729 1.1609
H 1.3676 -2.7602 -0.4837
H -0.3213 0.6104 -1.2586
N -1.0908 0.6452 0.7322
H 1.2719 -0.2914 -0.3038
H -0.5849 -0.6958 2.1314
C 0.8729 -0.9056 0.4999
H 0.1332 -2.9163 0.7665
C 0.0435 2.5252 -0.3233
C -0.8059 1.2841 -0.5490
H -1.2587 -1.7958 -0.7262
H 0.1774 3.0749 -1.2537
O -0.4628 -2.1959 -1.0855
C 0.4955 -2.2794 -0.0468
SMILES: CC/N=C\CCO